**Acidities, calculated (gas phase, 298.15 K, ±2 kJ/mol)**

**CN(C)c1cc(CO)oc1O**

{"ion_formed": "CN(C)c1cc(CO)oc1[O-]", "atom": "O", "deprotonation_enthalpy_kj_per_mol": 1408.5}
{"ion_formed": "CN(C)c1cc(C[O-])oc1O", "atom": "O", "deprotonation_enthalpy_kj_per_mol": 1549.0}

**OCC(Cl)C1CC1**

{"ion_formed": "[O-]CC(Cl)C1CC1", "atom": "O", "deprotonation_enthalpy_kj_per_mol": 1535.4}

**COCC(O)C=CC(C)C**

{"ion_formed": "COCC([O-])C=CC(C)C", "atom": "O", "deprotonation_enthalpy_kj_per_mol": 1546.4}

**C=CCC(C(=O)NCO)N(C)C**

{"ion_formed": "C=CCC(C(=O)[N-]CO)N(C)C", "atom": "N", "deprotonation_enthalpy_kj_per_mol": 1465.1}
{"ion_formed": "C=CCC(C(=O)NC[O-])N(C)C", "atom": "O", "deprotonation_enthalpy_kj_per_mol": 1523.2}
{"ion_formed": "C=CC[C-](C(=O)NCO)N(C)C", "atom": "C", "deprotonation_enthalpy_kj_per_mol": 1523.4}

**O=C(NCO)NCCO**

{"ion_formed": "O=C([N-]CCO)NCO", "atom": "N", "deprotonation_enthalpy_kj_per_mol": 1447.5}
{"ion_formed": "O=C([N-]CO)NCCO", "atom": "N", "deprotonation_enthalpy_kj_per_mol": 1447.8}
{"ion_formed": "O=C(NC[O-])NCCO", "atom": "O", "deprotonation_enthalpy_kj_per_mol": 1457.9}
{"ion_formed": "O=C(NCO)NCC[O-]", "atom": "O", "deprotonation_enthalpy_kj_per_mol": 1501.4}

**CC(=O)ON1CCOC(C(N)=O)C1**

{"ion_formed": "CC(=O)ON1CCOC(C([NH-])=O)C1", "atom": "N", "deprotonation_enthalpy_kj_per_mol": 1470.7}
{"ion_formed": "[CH2-]C(=O)ON1CCOC(C(N)=O)C1", "atom": "C", "deprotonation_enthalpy_kj_per_mol": 1532.2}
{"ion_formed": "CC(=O)ON1CCO[C-](C(N)=O)C1", "atom": "C", "deprotonation_enthalpy_kj_per_mol": 1544.0}